Computed conformers (gas phase, atoms numbered as in the SMILES, hydrogens last, machine-learned potential, ±0.4 kJ/mol)

C#C[C@@H]1C[C@H]1/C=C/C

conformer  shape             ΔE (kJ/mol)
1          C4-C5-C6-C7 -22°  0.0
2          C4-C5-C6-C7 97°   1.5

C#C[C@@H]1C[C@H]1/C=C\C

conformer  shape             ΔE (kJ/mol)
1          C4-C5-C6-C7 144°  0.0
2          C4-C5-C6-C7 -55°  1.2
3          C4-C5-C6-C7 34°   9.8

C#C[C@@H]1C[C@H]1/C=C/C(C)(C)C

conformer  shape                              ΔE (kJ/mol)
1          C4-C5-C6-C7 -21°; C6-C7-C8-C9 1°   0.0
2          C4-C5-C6-C7 97°; C6-C7-C8-C9 121°  1.5

C#C[C@@H]1C[C@@H]1/C=C/C1CC1

conformer  shape                               ΔE (kJ/mol)
1          C4-C5-C6-C7 147°; C6-C7-C8-C9 -92°  0.0
2          C4-C5-C6-C7 144°; C6-C7-C8-C9 20°   0.9
3          C4-C5-C6-C7 22°; C6-C7-C8-C9 21°    4.5
4          C4-C5-C6-C7 25°; C6-C7-C8-C9 -94°   6.4